Calculated molecules in contact (isolated molecules, best geometry found, against the relaxed molecules far apart, ±0.004 eV):

{"pair": "C with Nc1ccccc1", "interaction_energy_ev": -0.078, "closest_contact": "H···C 3.01 Å"}
{"pair": "CS(C)=O with FF", "interaction_energy_ev": -0.103, "closest_contact": "O···F 2.52 Å"}
{"pair": "C[S@@](=O)C#[N+][O-] with CS", "interaction_energy_ev": -0.201, "closest_contact": "N···H 2.78 Å"}
{"pair": "Br with OC=O", "interaction_energy_ev": -0.204, "closest_contact": "H···O 1.95 Å"}
{"pair": "COC(=S)C[SiH3] with c1ccccc1", "interaction_energy_ev": -0.205, "closest_contact": "H···C 2.69 Å"}
{"pair": "N/N=C/C1CC1 with CS", "interaction_energy_ev": -0.224, "closest_contact": "H···H 2.45 Å"}
{"pair": "CC(=O)C=C=O with ClC(Cl)Cl", "interaction_energy_ev": -0.252, "closest_contact": "O···H 2.09 Å"}
{"pair": "CCNC(=O)O with Cc1ccccc1", "interaction_energy_ev": -0.258, "closest_contact": "H···C 2.54 Å"}
{"pair": "O[C@@H](Cl)CF with O", "interaction_energy_ev": -0.364, "closest_contact": "H···O 1.80 Å"}
{"pair": "O=C[C@@H]1CO1 with CC(N)=O", "interaction_energy_ev": -0.380, "closest_contact": "O···H 2.03 Å"}
{"pair": "CP(C)[C@@H]1CS1 with O=c1cccc[nH]1", "interaction_energy_ev": -0.396, "closest_contact": "H···O 2.48 Å"}
{"pair": "N=C/C=C/S with O=c1cccc[nH]1", "interaction_energy_ev": -0.475, "closest_contact": "N···H 1.94 Å"}